**Effects of one substituent, calculated (isolated molecules, 298.15 K, machine-learned potential, ±2 kJ/mol)**

Addition of water to the C≡N bond with O:

substituent,molecule,product,reaction enthalpy (kJ/mol)
carbamoyl,C[Si](C)(C)C(N)(C#N)CC(N)=O,C[Si](C)(C)C(N)(CC(N)=O)C(N)=O,-100.4
trifluoromethyl,C[Si](C)(C)C(N)(C#N)CC(F)(F)F,C[Si](C)(C)C(N)(CC(F)(F)F)C(N)=O,-92.9
bromo,C[Si](C)(C)C(N)(C#N)CBr,C[Si](C)(C)C(N)(CBr)C(N)=O,-92.8
phenoxy,C[Si](C)(C)C(N)(C#N)COc1ccccc1,C[Si](C)(C)C(N)(COc1ccccc1)C(N)=O,-92.3
dimethylphosphino,CP(C)CC(N)(C#N)[Si](C)(C)C,CP(C)CC(N)(C(N)=O)[Si](C)(C)C,-84.5
H,CC(N)(C#N)[Si](C)(C)C,CC(N)(C(N)=O)[Si](C)(C)C,-81.9
propargyl,C#CCCC(N)(C#N)[Si](C)(C)C,C#CCCC(N)(C(N)=O)[Si](C)(C)C,-81.5
hydroxymethyl,C[Si](C)(C)C(N)(C#N)CCO,C[Si](C)(C)C(N)(CCO)C(N)=O,-79.5

Bond dissociation enthalpy:

substituent,molecule,product,bond dissociation enthalpy (kJ/mol)
amino,CC(=O)CNS(=O)(=O)CN,CC(=O)C[NH] + NC[S](=O)=O,309.5
ethyl,CCCS(=O)(=O)NCC(C)=O,CCC[S](=O)=O + CC(=O)C[NH],312.6
methoxy,COCS(=O)(=O)NCC(C)=O,COC[S](=O)=O + CC(=O)C[NH],313.6
cyclopropyl,CC(=O)CNS(=O)(=O)CC1CC1,CC(=O)C[NH] + O=[S](=O)CC1CC1,313.6
H,CC(=O)CNS(C)(=O)=O,CC(=O)C[NH] + C[S](=O)=O,313.8
benzyl,CC(=O)CNS(=O)(=O)CCc1ccccc1,CC(=O)C[NH] + O=[S](=O)CCc1ccccc1,315.4
hydroxymethyl,CC(=O)CNS(=O)(=O)CCO,CC(=O)C[NH] + O=[S](=O)CCO,315.4
methylthio,CSCS(=O)(=O)NCC(C)=O,CSC[S](=O)=O + CC(=O)C[NH],317.8
aminomethyl,CC(=O)CNS(=O)(=O)CCN,CC(=O)C[NH] + NCC[S](=O)=O,324.0
methoxycarbonyl,COC(=O)CS(=O)(=O)NCC(C)=O,COC(=O)C[S](=O)=O + CC(=O)C[NH],324.9
acetyl,CC(=O)CNS(=O)(=O)CC(C)=O,CC(=O)C[NH] + CC(=O)C[S](=O)=O,326.5
nitro,CC(=O)CNS(=O)(=O)C[N+](=O)[O-],CC(=O)C[NH] + O=[N+]([O-])C[S](=O)=O,332.9

substituent,molecule,product,bond dissociation enthalpy (kJ/mol)
phenyl,NCCNCc1ccccc1,[NH]CCN + [CH2]c1ccccc1,295.5
ethynyl,C#CCNCCN,C#C[CH2] + [NH]CCN,296.4
cyano,N#CCNCCN,[CH2]C#N + [NH]CCN,312.0
formyl,NCCNCC=O,[NH]CCN + [CH2]C=O,314.8
acetyl,CC(=O)CNCCN,[CH2]C(C)=O + [NH]CCN,321.9
mercapto,NCCNCS,[NH]CCN + [CH2]S,326.3
acetamido,CC(=O)NCNCCN,[CH2]NC(C)=O + [NH]CCN,332.2
methyl,CCNCCN,[CH2]C + [NH]CCN,343.6
chloro,NCCNCCl,[NH]CCN + [CH2]Cl,357.3
methylsulfonyl,CS(=O)(=O)CNCCN,[CH2]S(C)(=O)=O + [NH]CCN,363.7
acetoxy,CC(=O)OCNCCN,[CH2]OC(C)=O + [NH]CCN,367.2
bromo,NCCNCBr,[NH]CCN + [CH2]Br,371.9